## Tautomeric equilibria, calculated (isolated molecules, 298.15 K, ±2 kJ/mol)

tautomer A: tautomer B | ΔH (A to B) (kJ/mol) | ΔG (A to B) (kJ/mol)
CC(=O)C=CC1CC1Oc1ccccc1: CC(=O)CC=C1CC1Oc1ccccc1 | 61.8 | 57.0
CC(=O)C=CC1CC1Oc1ccccc1: C=C(O)C=CC1CC1Oc1ccccc1 | 44.2 | 44.7
CC(=O)C=CC1CC1Oc1ccccc1: C=C(O)CC=C1CC1Oc1ccccc1 | 111.4 | 109.8
CC(=O)C=CC1CC1Oc1ccccc1: CC(O)=CC=C1CC1Oc1ccccc1 | 84.6 | 82.7
NC(=O)c1cccc(OCC=O)c1: N=C(O)c1cccc(OC=CO)c1 | 70.2 | 74.5
NC(=O)c1cccc(OCC=O)c1: NC(=O)c1cccc(OC=CO)c1 | 21.2 | 24.1
NC(=O)c1cccc(OCC=O)c1: N=C(O)c1cccc(OCC=O)c1 | 50.3 | 51.8
CCc1cccc2ccc(C=O)cc12: CC=c1cccc2c1=CC(C=O)C=C2 | 193.7 | 188.5
CCc1cccc2ccc(C=O)cc12: CC=c1cccc2ccc(=CO)cc12 | 168.9 | 165.0
CC(=O)Oc1ccc(C(=O)O)nn1: C=C(O)Oc1ccc(C(=O)O)nn1 | 87.1 | 91.3
CCc1cocc1OC(C)=O: C=C(O)Oc1cocc1CC | 107.0 | 109.2
CC(=O)NCC(=O)N(C)CC1CC1: CC(O)=NC=C(O)N(C)CC1CC1 | 127.8 | 133.1
CC(=O)NCC(=O)N(C)CC1CC1: C=C(O)NC=C(O)N(C)CC1CC1 | 209.2 | 213.8
CC(=O)NCC(=O)N(C)CC1CC1: C=C(O)NCC(=O)N(C)CC1CC1 | 113.9 | 117.0
CC(=O)NCC(=O)N(C)CC1CC1: CC(O)=NCC(=O)N(C)CC1CC1 | 48.0 | 55.8
CS(=O)C1CCC(C=O)C1=O: CS(=O)C1CCC(=CO)C1=O | -11.4 | -8.7
CS(=O)C1CCC(C=O)C1=O: CS(=O)C1=C(O)C(C=O)CC1 | 19.1 | 18.9
CS(=O)C1CCC(C=O)C1=O: CS(=O)C1=C(O)C(=CO)CC1 | 26.1 | 27.9
CS(=O)C1CCC(C=O)C1=O: CS(=O)C1CCC(C=O)=C1O | -3.8 | -1.6
O=C(CBr)Nc1cccc(Cl)c1: OC(CBr)=Nc1cccc(Cl)c1 | 50.0 | 52.0
O=C(CBr)Nc1cccc(Cl)c1: OC(=CBr)Nc1cccc(Cl)c1 | 95.4 | 95.6
CC=C(O)CCOC: CCC(=O)CCOC | -36.6 | -38.3
CC=C(O)CCOC: CCC(O)=CCOC | -0.2 | 1.1
CC(=O)N1C(=O)CC(=O)NC1=O: C=C(O)n1c(O)cc(=O)[nH]c1=O | 86.1 | 94.3
CC(=O)N1C(=O)CC(=O)NC1=O: C=C(O)n1c(=O)cc(O)[nH]c1=O | 92.7 | 99.8
CC(=O)N1C(=O)CC(=O)NC1=O: C=C(O)N1C(=O)CC(O)=NC1=O | 113.2 | 118.0
CC(=O)N1C(=O)CC(=O)NC1=O: CC(=O)n1c(=O)cc(O)[nH]c1=O | 37.5 | 39.4
COC(=O)C1CCCC(C(=O)O)N1: COC(=O)C1CCCC(=C(O)O)N1 | 107.3 | 104.1
COC(=O)C1CCCC(C(=O)O)N1: COC(O)=C1CCCC(=C(O)O)N1 | 212.2 | 207.0
COC(=O)C1CCCC(C(=O)O)N1: COC(O)=C1CCCC(C(=O)O)N1 | 107.3 | 105.1
CCc1ccc2ccc(OC(C)=O)cc2n1: C=C(O)Oc1ccc2c(c1)NC(=CC)C=C2 | 158.6 | 158.5
CCc1ccc2ccc(OC(C)=O)cc2n1: C=C(O)Oc1ccc2ccc(CC)nc2c1 | 102.3 | 104.4
CCc1ccc2ccc(OC(C)=O)cc2n1: CC=C1C=Cc2ccc(OC(C)=O)cc2N1 | 57.3 | 55.2